Dissociation curves of C[O-] (methoxide) and OO (hydrogen peroxide), O···H, computed (isolated molecules, molecules kept rigid in the shapes that they have in contact, zero with the same shapes far apart, ±0.004 eV)

{"distance_angstrom": 1.26, "interaction_energy_ev": -1.575}
{"distance_angstrom": 1.46, "interaction_energy_ev": -2.097}
{"distance_angstrom": 1.66, "interaction_energy_ev": -2.219}
{"distance_angstrom": 1.86, "interaction_energy_ev": -2.144}
{"distance_angstrom": 2.06, "interaction_energy_ev": -1.977}
{"distance_angstrom": 2.36, "interaction_energy_ev": -1.671}
{"distance_angstrom": 2.66, "interaction_energy_ev": -1.377}
{"distance_angstrom": 3.16, "interaction_energy_ev": -0.987}
{"distance_angstrom": 3.66, "interaction_energy_ev": -0.719}
{"distance_angstrom": 4.66, "interaction_energy_ev": -0.416}
{"distance_angstrom": 5.66, "interaction_energy_ev": -0.264}
{"distance_angstrom": 7.66, "interaction_energy_ev": -0.127}